Calculated reaction energies (gas phase, 298.15 K, ±3 kJ/mol)

reaction	type	reaction enthalpy (kJ/mol)
CCC1CCC1C(F)(F)F + ClCl -> FC(F)(F)C1CCC1CCCl + Cl	chlorination of a saturated carbon	-119
CCC1CCC1C(F)(F)F + C -> CC + CC1CCC1C(F)(F)F	exchange of groups with methane	12
CCC1CCC1C(F)(F)F + ClCl -> CCC1CC(Cl)C1C(F)(F)F + Cl	chlorination of a saturated carbon	-127
CCC1CCC1C(F)(F)F + [H][H] -> CCC(CC)CC(F)(F)F	opening of the four-membered ring with hydrogen	-127
CC(C=O)C[N+](=O)[O-] + CN -> CN=CC(C)C[N+](=O)[O-] + O	imine formation with methylamine	-27
CC(C=O)C[N+](=O)[O-] + [H][H] -> CC(CO)C[N+](=O)[O-]	hydrogenation of the C=O bond	-80
CC(C=O)C[N+](=O)[O-] + ClCl -> O=CC(CCl)C[N+](=O)[O-] + Cl	chlorination of a saturated carbon	-112
CC(C=O)C[N+](=O)[O-] + 3 [H][H] -> CC(C=O)CN + 2 O	reduction of the nitro group with hydrogen	-436
C#CCOc1cccc(SC)c1 + O[N+](=O)[O-] -> C#CCOc1ccc([N+](=O)[O-])c(SC)c1 + O	nitration of the aromatic ring with nitric acid	-107
C#CCOc1cccc(SC)c1 + ClCl -> C#CCOc1cccc(SCCl)c1 + Cl	chlorination of a saturated carbon	-111
C#CCOc1cccc(SC)c1 + O[N+](=O)[O-] -> C#CCOc1cccc(SC)c1[N+](=O)[O-] + O	nitration of the aromatic ring with nitric acid	-95
C#CCOc1cccc(SC)c1 + [H][H] -> C=CCOc1cccc(SC)c1	hydrogenation of the C#C bond to C=C	-179
C#CC(Cl)CO -> C#CC=CO + Cl	loss of hydrogen chloride	15
C#CC(Cl)CO + C -> C#CCCl + CCO	exchange of groups with methane	27
C#CC(Cl)CO + C -> C#CC(C)Cl + CO	exchange of groups with methane	27
C#CC(Cl)CO + ClCl -> C#CC(Cl)(Cl)CO + Cl	chlorination of a saturated carbon	-100
O=CC(O)C(O)C1CC1 + [H][H] -> OCC(O)C(O)C1CC1	hydrogenation of the C=O bond	-78
O=CC(O)C(O)C1CC1 + ClCl -> O=CC(O)(Cl)C(O)C1CC1 + Cl	chlorination of a saturated carbon	-136
O=CC(O)C(O)C1CC1 + C -> CC1CC1 + O=CC(O)CO	exchange of groups with methane	28
O=CC(O)C(O)C1CC1 + ClCl -> O=CC(O)C(O)C1CC1Cl + Cl	chlorination of a saturated carbon	-120
O=P(O)(O)OP(=O)(O)OCS + ClCl -> O=P(O)(O)OP(=O)(O)OC(S)Cl + Cl	chlorination of a saturated carbon	-102
O=P(O)(O)OP(=O)(O)OCS + O -> O=P(O)(O)OP(=O)(O)O + OCS	hydrolysis of the phosphate	3
CCCOCOC + C -> CCC + COCOC	exchange of groups with methane	24
CCCOCOC + ClCl -> CCCOCOCCl + Cl	chlorination of a saturated carbon	-128
CCCOCOC + ClCl -> CCC(Cl)OCOC + Cl	chlorination of a saturated carbon	-143
CN(C)COC(=O)C(N)C(F)(F)F + C -> CC(N)C(=O)OCN(C)C + FC(F)F	exchange of groups with methane	20
CN(C)COC(=O)C(N)C(F)(F)F + ClCl -> CN(C)C(Cl)OC(=O)C(N)C(F)(F)F + Cl	chlorination of a saturated carbon	-127
CN(C)COC(=O)C(N)C(F)(F)F + C -> CC(=O)OCN(C)C + NCC(F)(F)F	exchange of groups with methane	-1
CN(C)COC(=O)C(N)C(F)(F)F + O -> CN(C)CO + NC(C(=O)O)C(F)(F)F	hydrolysis of the C(=O)-O bond	23